Reaction thermochemistry (calculated, isolated molecules, 298.15 K, machine-learned potential, ±0.02 eV):

reaction,heat of reaction (eV),Gibbs energy of reaction (eV)
OCCc1ccc(Br)[nH]1 ⇌ C=Cc1ccc(Br)[nH]1 + O,0.322,-0.165